# Isomers (computed, isolated molecules, 298.15 K)

## C15H28N2O2S (±0.013 eV)

isomer	enthalpy above the lowest of these (eV)
CN(CC(=O)[C@H]1CCCNC1)[C@]1(CCO)CCCSC1	0.000
CN(CC(=O)[C@H]1CCCNC1)[C@@]1(CCO)CCCSC1	0.168

## C3H5FO3 (±0.014 eV)

isomer	enthalpy above the lowest of these (eV)
O=C(O)[C@H](F)CO	0.238
FC[C@H]1OCOO1	3.729
O=C(CO)OCF	0.455
O=C(CCF)OO	2.663
COC(=O)OCF	0.296
O=C(O)[C@H](O)CF	0.117
O=C(O)OCCF	0.000
CC(=O)OOCF	2.787
O=C(CF)OCO	0.480
O=C[C@H](O)[C@H](O)F	0.709
COOC(=O)CF	3.349
FC[C@H]1COOO1	5.838

## C6H9ClO3 (±0.02 eV)

isomer	enthalpy above the lowest of these (eV)
CCCC(=O)OC(=O)CCl	0.333
O=C(O)CCC(=O)CCCl	0.000
O=C(/C=C(\O)CCl)CCO	0.911
O=C(CCl)C(=O)CCCO	1.274

## C17H31BN2O3 (±0.014 eV)

isomer	enthalpy above the lowest of these (eV)
C=C([C@H](C)N1CCC[C@H]2[C@H](CC[C@H]2C)[C@H]1B(O)O)N1CCOC1	0.050
C=C([C@H](C)N1CCC[C@H]2[C@H](CC[C@H]2C)[C@@H]1B(O)O)N1CCOC1	0.030
C=C([C@H](C)N1CCC[C@H]2[C@@H](CC[C@@H]2C)[C@@H]1B(O)O)N1CCOC1	0.010
C=C([C@H](C)N1CCC[C@@H]2[C@H](CC[C@H]2C)[C@H]1B(O)O)N1CCOC1	0.000

## C14H23N7 (±0.013 eV)

isomer	enthalpy above the lowest of these (eV)
CN[C@H](CCN1CN[C@@H]2[C@@H](C#N)CNC[C@H]21)c1cc[nH]n1	0.029
CN[C@H](CCN1CN[C@H]2[C@@H]1CNC[C@H]2C#N)c1cc[nH]n1	0.004
CN[C@H](CCN1CN[C@@H]2[C@H](C#N)CNC[C@H]21)c1cc[nH]n1	0.172
CN[C@H](CCN1CN[C@H]2[C@@H](C#N)CNC[C@H]21)c1cc[nH]n1	0.000

## C12H7N3O2 (±0.012 eV)

isomer	enthalpy above the lowest of these (eV)
C#CO/N=C(\C=O)c1cccc2nnccc12	0.154
C#CO/N=C(/C=O)c1cccc2nnccc12	0.000

## C11H15N5O5 (±0.04 eV)

isomer	enthalpy above the lowest of these (eV)
CC(=O)NC(CO)(NC(C)=O)c1cc(/C=N\O)nc(O)n1	0.000
C=C[C@H](O)Cc1c(NC)nc(NO)c(C(N)=O)c1[N+](=O)[O-]	3.879

## C4H8BrNO2S (±0.008 eV)

isomer	enthalpy above the lowest of these (eV)
CS(=O)(=O)C/C=N/CBr	0.000
CS(=O)(=O)C/C=N\CBr	0.156